## Bonds broken and formed, calculated (isolated molecules, 298.15 K, bond dissociation enthalpies in kcal/mol, machine-learned potential, ±0.5 kcal/mol)

CNC(=O)COP(=O)(O)O + hydrogen chloride, Cl → CNC(=O)C(Cl)OP(=O)(O)O + hydrogen, [H][H]; broken C-H in CNC(=O)COP(=O)(O)O 92.4, Cl-H in hydrogen chloride, Cl 103.0; formed C-Cl in CNC(=O)C(Cl)OP(=O)(O)O 75.7, H-H in hydrogen, [H][H] 104.1; ΔH 195.4 - 179.8 = 15.6 kcal/mol